# Isomers, computed (isolated molecules, 298.15 K)

## C8H13F3N2O (±0.2 kcal/mol)

isomer	ΔH relative to the lowest isomer listed (kcal/mol)
N[C@H]1CO[C@H]2CCN(C(F)(F)F)[C@@H]2C1	3.8
N[C@H]1CO[C@@H]2CCN(C(F)(F)F)[C@H]2C1	3.2
N[C@H]1CO[C@@H]2CCN(C(F)(F)F)[C@@H]2C1	0.0
N[C@H]1CO[C@H]2CCN(C(F)(F)F)[C@H]2C1	2.9

## C11H11F4NO (±0.7 kcal/mol)

isomer	ΔH relative to the lowest isomer listed (kcal/mol)
CC(=O)N[C@H](F)Cc1ccc(C(F)(F)F)cc1	0.0
O=C(CCF)NCc1ccc(C(F)(F)F)cc1	8.3
CO/C(CF)=N/Cc1ccc(C(F)(F)F)cc1	37.1
CN(CC(F)(F)F)C(=O)Cc1ccc(F)cc1	13.7
CN(Cc1ccc(F)cc1)C(=O)CC(F)(F)F	14.4
CN(/C=C/OC(F)(F)F)Cc1ccc(F)cc1	44.6